## Effects of one substituent, calculated (gas phase, 298.15 K, machine-learned potential, ±0.02 eV)

### Bond dissociation enthalpy

substituent	molecule	product	bond dissociation enthalpy (eV)
4-chlorophenyl	OC(Cc1ccccc1)Cc1ccc(Cl)cc1	OC([CH]c1ccc(Cl)cc1)Cc1ccccc1 + [H]	3.940
formyl	O=CCC(O)Cc1ccccc1	O=C[CH]C(O)Cc1ccccc1 + [H]	4.044
amino	NCC(O)Cc1ccccc1	N[CH]C(O)Cc1ccccc1 + [H]	4.071
acetyl	CC(=O)CC(O)Cc1ccccc1	CC(=O)[CH]C(O)Cc1ccccc1 + [H]	4.085
cyano	N#CCC(O)Cc1ccccc1	N#C[CH]C(O)Cc1ccccc1 + [H]	4.098
hydroxy	OCC(O)Cc1ccccc1	O[CH]C(O)Cc1ccccc1 + [H]	4.146
mercapto	OC(CS)Cc1ccccc1	OC([CH]S)Cc1ccccc1 + [H]	4.167
cyclopropyl	OC(Cc1ccccc1)CC1CC1	OC([CH]C1CC1)Cc1ccccc1 + [H]	4.268
nitro	O=[N+]([O-])CC(O)Cc1ccccc1	O=[N+]([O-])[CH]C(O)Cc1ccccc1 + [H]	4.282
ethyl	CCCC(O)Cc1ccccc1	CC[CH]C(O)Cc1ccccc1 + [H]	4.332
methoxymethyl	COCCC(O)Cc1ccccc1	COC[CH]C(O)Cc1ccccc1 + [H]	4.384
methylsulfonyl	CS(=O)(=O)CC(O)Cc1ccccc1	CS(=O)(=O)[CH]C(O)Cc1ccccc1 + [H]	4.439

substituent	molecule	product	bond dissociation enthalpy (eV)
formyl	COC(O)(CC=O)P(C)C	[CH2]OC(O)(CC=O)P(C)C + [H]	4.145
2-oxopropyl	COC(O)(CCC(C)=O)P(C)C	[CH2]OC(O)(CCC(C)=O)P(C)C + [H]	4.154
cyclopropyl	COC(O)(CC1CC1)P(C)C	[CH2]OC(O)(CC1CC1)P(C)C + [H]	4.173
ethynyl	C#CCC(O)(OC)P(C)C	C#CCC(O)(O[CH2])P(C)C + [H]	4.176
hydroxy	COC(O)(CO)P(C)C	[CH2]OC(O)(CO)P(C)C + [H]	4.177
H	COC(C)(O)P(C)C	[CH2]OC(C)(O)P(C)C + [H]	4.201
phenoxy	COC(O)(COc1ccccc1)P(C)C	[CH2]OC(O)(COc1ccccc1)P(C)C + [H]	4.216

### Hydration of the carbonyl group with O

substituent	molecule	product	reaction enthalpy (eV)
aminomethyl	CCCC(=O)CN	CCCC(O)(O)CN	-0.350
carboxymethyl	CCCC(=O)CC(=O)O	CCCC(O)(O)CC(=O)O	-0.308
H	CCCC=O	CCCC(O)O	-0.300
carbamoyl	CCCC(=O)C(N)=O	CCCC(O)(O)C(N)=O	-0.296
benzyl	CCCC(=O)Cc1ccccc1	CCCC(O)(O)Cc1ccccc1	-0.253
carboxy	CCCC(=O)C(=O)O	CCCC(O)(O)C(=O)O	-0.235
dihydroxyboryl	CCCC(=O)B(O)O	CCCC(O)(O)B(O)O	-0.222
isopropyl	CCCC(=O)C(C)C	CCCC(O)(O)C(C)C	-0.183
vinyl	C=CC(=O)CCC	C=CC(O)(O)CCC	-0.141
phenyl	CCCC(=O)c1ccccc1	CCCC(O)(O)c1ccccc1	-0.139